# Torsional energies of N#Cc1cccc(C(N)=O)c1 (computed, gas phase, the rest relaxed at each angle, atoms numbered as in the SMILES, hydrogens last, ±0.4 kJ/mol)

C6-C7-C8-N9 angle (degrees)  torsional energy (kJ/mol)
-165                         0
-150                         1
-135                         4
-120                         9
-105                         13
-90                          15
-75                          14
-60                          9
-45                          5
-30                          2
-15                          2
0                            3
15                           2
30                           2
45                           5
60                           9
75                           14
90                           15
105                          13
120                          9
135                          4
150                          1
165                          0
180                          1